Conformers of CO/N=C/C=C/Cc1ccccc1 (calculated, gas phase, atoms numbered as in the SMILES, hydrogens last, from a machine-learned potential, ±0.004 eV)

| conformer | shape | relative energy (eV) |
| --- | --- | --- |
| 1 | C1-O2-N3-C4 -180°; N3-C4-C5-C6 180°; C5-C6-C7-C8 0°; C6-C7-C8-C9 -89° | 0.000 |
| 2 | C1-O2-N3-C4 180°; N3-C4-C5-C6 179°; C5-C6-C7-C8 -120°; C6-C7-C8-C9 52° | 0.002 |
| 3 | C1-O2-N3-C4 178°; N3-C4-C5-C6 -180°; C5-C6-C7-C8 -120°; C6-C7-C8-C9 47° | 0.005 |
| 4 | C1-O2-N3-C4 -180°; N3-C4-C5-C6 -180°; C5-C6-C7-C8 120°; C6-C7-C8-C9 102° | 0.006 |
| 5 | C1-O2-N3-C4 -180°; N3-C4-C5-C6 179°; C5-C6-C7-C8 -121°; C6-C7-C8-C9 -97° | 0.008 |